# Computed enthalpies of homolysis of NC(=O)c1cc(CO)n[nH]1 (gas phase, 298.15 K, from a machine-learned potential, ±0.5 kcal/mol)

bond: radicals formed | enthalpy of homolysis (kcal/mol)
C-H: NC(=O)c1[c]c(CO)n[nH]1 + [H] | 120.3
N-H: [NH]C(=O)c1cc(CO)n[nH]1 + [H] | 112.6
C-C: N[C]=O + OCc1c[c][nH]n1 | 109.4
N-H: NC(=O)C1=CC(CO)=N[N]1 + [H] | 106.0
C-C: NC(=O)c1c[c]n[nH]1 + [CH2]O | 105.6
O-H: NC(=O)c1cc(C[O])n[nH]1 + [H] | 105.4
C-N: [NH2] + O=[C]c1cc(CO)n[nH]1 | 101.4
C-O: [CH2]c1cc(C(N)=O)[nH]n1 + [OH] | 83.7
C-H: NC(=O)c1cc([CH]O)n[nH]1 + [H] | 83.4